**Computed conformers (gas phase, atoms numbered as in the SMILES, hydrogens last, ±0.4 kJ/mol)**

COC(=O)[C@@H]1C[C@]2(Cl)NCNC[C@@H](N(C)C)[C@@H]2N1C(C)(C)C:

| conformer | shape | relative energy (kJ/mol) |
| --- | --- | --- |
| 1 | C1-O2-C3-O4 1°; O2-C3-C5-C6 171°; C12-C13-N14-C15 47°; C17-N18-C19-C20 86° | 0.0 |
| 2 | C1-O2-C3-O4 0°; O2-C3-C5-C6 88°; C12-C13-N14-C15 57°; C17-N18-C19-C20 175° | 0.7 |
| 3 | C1-O2-C3-O4 1°; O2-C3-C5-C6 -103°; C12-C13-N14-C15 50°; C17-N18-C19-C20 72° | 10.1 |

COC(=O)[C@@H]1C[C@]2(Cl)NCNC[C@@H](N(C)C)[C@H]2N1C(C)(C)C:

| conformer | shape | relative energy (kJ/mol) |
| --- | --- | --- |
| 1 | C1-O2-C3-O4 -1°; O2-C3-C5-C6 26°; C12-C13-N14-C15 -16°; C17-N18-C19-C20 -65° | 0.0 |
| 2 | C1-O2-C3-O4 -1°; O2-C3-C5-C6 27°; C12-C13-N14-C15 -144°; C17-N18-C19-C20 171° | 3.3 |
| 3 | C1-O2-C3-O4 -2°; O2-C3-C5-C6 26°; C12-C13-N14-C15 -149°; C17-N18-C19-C20 170° | 8.0 |
| 4 | C1-O2-C3-O4 -3°; O2-C3-C5-C6 31°; C12-C13-N14-C15 -60°; C17-N18-C19-C20 54° | 13.4 |

COC(=O)[C@@H]1C[C@@]2(NN)C[C@H]2[C@H]1C(F)F:

| conformer | shape | relative energy (kJ/mol) |
| --- | --- | --- |
| 1 | C1-O2-C3-O4 2°; O2-C3-C5-C6 -115°; C6-C7-N8-N9 66°; C7-N8-N9-H23 84°; C11-C12-C13-F14 177° | 0.0 |
| 2 | C1-O2-C3-O4 2°; O2-C3-C5-C6 -112°; C6-C7-N8-N9 -57°; C7-N8-N9-H23 -83°; C11-C12-C13-F14 63° | 0.4 |
| 3 | C1-O2-C3-O4 0°; O2-C3-C5-C6 -50°; C6-C7-N8-N9 -71°; C7-N8-N9-H23 -85°; C11-C12-C13-F14 -56° | 2.3 |
| 4 | C1-O2-C3-O4 -1°; O2-C3-C5-C6 164°; C6-C7-N8-N9 82°; C7-N8-N9-H23 -87°; C11-C12-C13-F14 -55° | 6.1 |
| 5 | C1-O2-C3-O4 0°; O2-C3-C5-C6 -174°; C6-C7-N8-N9 -71°; C7-N8-N9-H23 -87°; C11-C12-C13-F14 60° | 6.8 |

COC(=O)[C@@H]1C[C@@]2(OC)CCCC[C@@H]2C[C@@H]1C(C)=O:

| conformer | shape | relative energy (kJ/mol) |
| --- | --- | --- |
| 1 | C1-O2-C3-O4 -1°; O2-C3-C5-C6 -53°; C6-C7-O8-C9 75°; C15-C16-C17-C18 9°; C3 on C5 axial; O8 on C7 axial; C10 on C7 equatorial; C13 on C14 equatorial; C17 on C16 equatorial; C6 on C7 equatorial; O8 on C7 axial; C15 on C14 equatorial | 0.0 |
| 2 | C1-O2-C3-O4 -2°; O2-C3-C5-C6 -50°; C6-C7-O8-C9 76°; C15-C16-C17-C18 -168°; C3 on C5 axial; O8 on C7 axial; C10 on C7 equatorial; C13 on C14 equatorial; C17 on C16 equatorial; C6 on C7 equatorial; O8 on C7 axial; C15 on C14 equatorial | 6.9 |
| 3 | C1-O2-C3-O4 5°; O2-C3-C5-C6 166°; C6-C7-O8-C9 67°; C15-C16-C17-C18 42° | 17.2 |

COC(=O)[C@@H]1C[C@@]2(OC)CCCC[C@H]2C[C@H]1C(C)=O:

| conformer | shape | relative energy (kJ/mol) |
| --- | --- | --- |
| 1 | C1-O2-C3-O4 -2°; O2-C3-C5-C6 52°; C6-C7-O8-C9 68°; C15-C16-C17-C18 76°; C3 on C5 equatorial; O8 on C7 equatorial; C10 on C7 axial; C13 on C14 equatorial; C17 on C16 equatorial; C6 on C7 equatorial; O8 on C7 axial; C15 on C14 axial | 0.0 |
| 2 | C1-O2-C3-O4 1°; O2-C3-C5-C6 63°; C6-C7-O8-C9 -72°; C15-C16-C17-C18 -135°; C3 on C5 equatorial; O8 on C7 equatorial; C10 on C7 axial; C13 on C14 equatorial; C17 on C16 equatorial; C6 on C7 equatorial; O8 on C7 axial; C15 on C14 axial | 2.8 |
| 3 | C1-O2-C3-O4 -4°; O2-C3-C5-C6 -53°; C6-C7-O8-C9 70°; C15-C16-C17-C18 -63° | 10.1 |
| 4 | C1-O2-C3-O4 -1°; O2-C3-C5-C6 157°; C6-C7-O8-C9 74°; C15-C16-C17-C18 -93° | 12.3 |
| 5 | C1-O2-C3-O4 0°; O2-C3-C5-C6 -71°; C6-C7-O8-C9 62°; C15-C16-C17-C18 -97° | 13.0 |

COC(=O)[C@@H]1C[C@]2(OC)CCCC[C@@H]2C[C@@H]1C(C)=O:

| conformer | shape | relative energy (kJ/mol) |
| --- | --- | --- |
| 1 | C1-O2-C3-O4 4°; O2-C3-C5-C6 165°; C6-C7-O8-C9 -59°; C15-C16-C17-C18 54°; C3 on C5 equatorial; O8 on C7 axial; C10 on C7 equatorial; C13 on C14 axial; C17 on C16 axial; C6 on C7 axial; O8 on C7 equatorial; C15 on C14 equatorial | 0.0 |
| 2 | C1-O2-C3-O4 -3°; O2-C3-C5-C6 -18°; C6-C7-O8-C9 -61°; C15-C16-C17-C18 56°; C3 on C5 equatorial; O8 on C7 axial; C10 on C7 equatorial; C13 on C14 axial; C17 on C16 axial; C6 on C7 axial; O8 on C7 equatorial; C15 on C14 equatorial | 0.5 |
| 3 | C1-O2-C3-O4 5°; O2-C3-C5-C6 166°; C6-C7-O8-C9 171°; C15-C16-C17-C18 54°; C3 on C5 equatorial; O8 on C7 axial; C10 on C7 equatorial; C13 on C14 axial; C17 on C16 axial; C6 on C7 axial; O8 on C7 equatorial; C15 on C14 equatorial | 4.7 |
| 4 | C1-O2-C3-O4 -1°; O2-C3-C5-C6 -28°; C6-C7-O8-C9 -73°; C15-C16-C17-C18 88° | 20.7 |